Electron affinities of radicals (computed, gas phase, 298.15 K, ±0.5 kcal/mol)

radical: anion, electron affinity (kcal/mol)
NC=COP([O])(=O)O: NC=COP(=O)([O-])O, 73.2